# Computed reaction enthalpies from bond strengths (isolated molecules, 298.15 K, bond dissociation enthalpies in kcal/mol, from a machine-learned potential, ±0.5 kcal/mol)

CC1CC2CCCC12 + S -> CS + C1CC2CCC2C1; broken C-C in CC1CC2CCCC12 89.4, S-H in S 90.9; formed C-S in CS 74.4, C-H in C1CC2CCC2C1 99.0; ΔH 180.3 - 173.4 = 6.9 kcal/mol